Conformers (computed, isolated molecules, atoms numbered as in the SMILES, hydrogens last, ±0.4 kJ/mol):

**NC[C@@H]1NC(=O)NC1=O**

conformer: shape | energy above the lowest (kJ/mol)
1: H10-N1-C2-C3 166°; N1-C2-C3-N4 -60° | 0.00
2: H10-N1-C2-C3 -53°; N1-C2-C3-N4 58° | 1.32
3: H10-N1-C2-C3 179°; N1-C2-C3-N4 -172° | 3.14
4: H10-N1-C2-C3 168°; N1-C2-C3-N4 55° | 3.20
5: H10-N1-C2-C3 81°; N1-C2-C3-N4 -61° | 3.42

**O=C1NC(=O)[C@@H](CCl)N1**

1: C4-C6-C7-Cl8 -180° | 0.00
2: C4-C6-C7-Cl8 62° | 2.76
3: C4-C6-C7-Cl8 -78° | 14.56

**O=C1NC(=O)[C@@H](CF)N1**

1: C4-C6-C7-F8 -180° | 0.00
2: C4-C6-C7-F8 59° | 2.88
3: C4-C6-C7-F8 -78° | 13.37

**O=C1NC(=O)[C@@H](c2ccc(Cl)cc2)N1**

1: C4-C6-C7-C8 -80° | 0.00
2: C4-C6-C7-C8 89° | 0.07
3: C4-C6-C7-C8 94° | 0.12